# Calculated electron affinities of radicals (gas phase, 298.15 K, ±3 kJ/mol)

radical: anion; electron affinity (kJ/mol)
COc1ccc([CH]C(=O)NCC(C)=O)cc1: COc1ccc([CH-]C(=O)NCC(C)=O)cc1; 179
COc1ccc(CC(=O)[N]CC(C)=O)cc1: COc1ccc(CC(=O)[N-]CC(C)=O)cc1; 314
COc1ccc(CC(=O)N[CH]C(C)=O)cc1: COc1ccc(CC(=O)N[CH-]C(C)=O)cc1; 177
[CH2]C(=O)CNC(=O)Cc1ccc(OC)cc1: [CH2-]C(=O)CNC(=O)Cc1ccc(OC)cc1; 227
COc1ccc([CH]C(=O)NCC2CC2)cc1: COc1ccc([CH-]C(=O)NCC2CC2)cc1; 163
COc1ccc(CC(=O)[N]CC2CC2)cc1: COc1ccc(CC(=O)[N-]CC2CC2)cc1; 269
COc1ccc([CH]C(=O)NCNC(C)=O)cc1: COc1ccc([CH-]C(=O)NCNC(C)=O)cc1; 177
COc1ccc(CC(=O)[N]CNC(C)=O)cc1: COc1ccc(CC(=O)[N-]CNC(C)=O)cc1; 317
COc1ccc(CC(=O)NC[N]C(C)=O)cc1: COc1ccc(CC(=O)NC[N-]C(C)=O)cc1; 301
[CH2]C(=O)NCNC(=O)Cc1ccc(OC)cc1: [CH2-]C(=O)NCNC(=O)Cc1ccc(OC)cc1; 199
COc1ccc(C[N]C(C)=O)cc1: COc1ccc(C[N-]C(C)=O)cc1; 271
[CH2]C(=O)NCc1ccc(OC)cc1: [CH2-]C(=O)NCc1ccc(OC)cc1; 164